Relaxed molecules: calculated positions (Å); atoms in the order of the SMILES, hydrogens last

23
C8H11NO3
C 1.229 1.079 1.393
C 1.369 0.132 0.463
C 2.236 0.295 -0.750
C 0.659 -1.186 0.571
N 0.220 -1.596 1.905
C -1.115 -1.669 1.625
O -2.081 -1.964 2.271
C -0.857 -1.241 0.168
O -1.492 -0.017 -0.120
C -1.339 0.419 -1.390
C -2.051 1.718 -1.596
O -0.704 -0.185 -2.215
H 0.603 0.926 2.261
H 1.741 2.026 1.300
H 3.062 -0.418 -0.722
H 1.671 0.099 -1.661
H 2.651 1.299 -0.803
H 1.232 -1.962 0.060
H 0.739 -1.861 2.726
H -1.089 -1.990 -0.585
H -1.658 2.457 -0.902
H -1.912 2.048 -2.618
H -3.111 1.592 -1.380

Bonds of each atom but hydrogen, with their lengths:
C1: C2 1.335, H13 1.081, H14 1.081
C2: C1 1.335, C3 1.500, C4 1.501
C3: C2 1.500, H15 1.092, H16 1.090, H17 1.088
C4: C2 1.501, N5 1.463, C8 1.570, H18 1.092
N5: C4 1.463, C6 1.366, H19 1.007
C6: N5 1.366, O7 1.199, C8 1.540
O7: C6 1.199
C8: C4 1.570, C6 1.540, O9 1.409, H20 1.087
O9: C8 1.409, C10 1.351
C10: O9 1.351, C11 1.496, O12 1.204
C11: C10 1.496, H21 1.087, H22 1.083, H23 1.089
O12: C10 1.204

Double bonds: C1=C2, C6=O7, C10=O12

SMILES: C=C(C)[C@H]1NC(=O)[C@H]1OC(C)=O

29
C12H15NO
C -1.471 -1.620 -1.379
O -0.185 -2.123 -1.100
C -0.223 -3.149 -0.131
C 1.185 -3.407 0.350
C 1.768 -2.260 1.141
C 1.081 -1.218 1.528
C 0.358 -0.168 1.850
C 0.169 1.012 0.994
C 0.614 1.043 -0.332
C 0.417 2.163 -1.120
C -0.232 3.293 -0.611
N -0.479 4.398 -1.431
C -0.686 3.264 0.706
C -0.489 2.137 1.492
H -1.921 -1.184 -0.482
H -1.362 -0.845 -2.132
H -2.130 -2.407 -1.760
H -0.653 -4.058 -0.565
H -0.858 -2.842 0.710
H 1.194 -4.314 0.961
H 1.823 -3.603 -0.513
H 2.822 -2.317 1.391
H -0.140 -0.157 2.814
H 1.099 0.169 -0.744
H 0.762 2.166 -2.148
H -0.592 5.263 -0.930
H 0.178 4.502 -2.187
H -1.201 4.125 1.113
H -0.846 2.134 2.514

Bonds of each atom but hydrogen, with their lengths:
C1: O2 1.409, H15 1.094, H16 1.086, H17 1.095
O2: C1 1.409, C3 1.412
C3: O2 1.412, C4 1.510, H18 1.095, H19 1.098
C4: C3 1.510, C5 1.510, H20 1.094, H21 1.091
C5: C4 1.510, C6 1.307, H22 1.085
C6: C5 1.307, C7 1.315
C7: C6 1.315, C8 1.470, H23 1.085
C8: C7 1.470, C9 1.399, C14 1.395
C9: C8 1.399, C10 1.384, H24 1.081
C10: C9 1.384, C11 1.399, H25 1.084
C11: C10 1.399, N12 1.398, C13 1.393
N12: C11 1.398, H26 1.006, H27 1.007
C13: C11 1.393, C14 1.388, H28 1.083
C14: C8 1.395, C13 1.388, H29 1.083

Double bonds: C5=C6, C6=C7
Aromatic bonds: C8:C9, C8:C14, C9:C10, C10:C11, C11:C13, C13:C14

SMILES: COCCC=C=Cc1ccc(N)cc1

21
C7H9NO4
C 0.208 -1.114 -2.674
C -0.749 -1.261 -1.527
O -1.052 -2.334 -1.058
C -1.332 0.036 -0.984
C -1.831 -0.138 0.415
N -1.445 0.497 1.446
C -0.505 1.528 1.382
O -0.721 2.606 0.881
C 0.770 1.222 2.141
C 1.608 0.201 1.422
O 1.422 -0.189 0.297
O 2.630 -0.220 2.182
H -0.193 -0.433 -3.425
H 0.414 -2.085 -3.114
H 1.129 -0.676 -2.289
H -0.608 0.842 -1.063
H -2.181 0.293 -1.627
H -2.583 -0.905 0.566
H 1.352 2.136 2.239
H 0.538 0.849 3.137
H 3.129 -0.854 1.650

Bonds of each atom but hydrogen, with their lengths:
C1: C2 1.501, H13 1.090, H14 1.086, H15 1.090
C2: C1 1.501, O3 1.210, C4 1.522
O3: C2 1.210
C4: C2 1.522, C5 1.495, H16 1.086, H17 1.096
C5: C4 1.495, N6 1.271, H18 1.085
N6: C5 1.271, C7 1.397
C7: N6 1.397, O8 1.208, C9 1.515
O8: C7 1.208
C9: C7 1.515, C10 1.504, H19 1.088, H20 1.089
C10: C9 1.504, O11 1.205, O12 1.341
O11: C10 1.205
O12: C10 1.341, H21 0.966

Double bonds: C2=O3, C5=N6, C7=O8, C10=O11

SMILES: CC(=O)C/C=N\C(=O)CC(=O)O